Geometry, calculated (gas phase, Å, at the energy minimum)

24
C10H13Br
C 1.342 1.855 0.592
H -1.376 1.703 -0.875
H 2.883 -0.162 1.599
C -1.049 -2.073 -1.589
C -0.770 -1.575 -0.321
C -1.554 0.152 -2.345
C 0.920 0.718 1.503
C -0.870 -0.211 -0.048
H 2.364 2.156 0.811
H -1.659 -1.594 -3.592
C 1.860 -0.466 1.384
C -1.274 0.644 -1.075
H -0.967 -3.133 -1.780
H 1.293 1.521 -0.446
C -0.553 0.327 1.324
H -0.476 -2.255 0.469
H -1.167 1.205 1.525
H 1.581 -1.260 2.075
C -1.439 -1.209 -2.606
H -0.800 -0.422 2.077
Br 1.067 1.387 3.364
H 0.691 2.719 0.713
H 1.820 -0.856 0.366
H -1.868 0.829 -3.126

Structure: CC(C)(Br)Cc1ccccc1

22
C8H13N
H 0.743 -3.472 -0.885
H 1.269 -0.127 0.773
H -1.895 1.881 0.863
H -1.873 0.128 0.633
C -0.403 -2.237 0.569
H 0.029 3.308 0.090
N -1.234 1.406 -2.568
H 1.113 2.342 1.101
H 1.464 2.559 -0.620
H -0.813 0.874 1.836
C 0.796 -0.059 -0.212
H -0.265 -1.892 1.583
H -1.316 -2.786 0.397
H -0.443 -1.368 -1.458
C -1.258 0.998 0.848
H 1.776 -2.572 0.313
C 0.667 2.426 0.110
H 1.591 0.137 -0.936
C 0.124 -1.365 -0.536
C -0.755 1.303 -1.520
C 0.825 -2.647 -0.195
C -0.142 1.162 -0.187

Structure: CC(C)(C#N)CC1CC1

19
C6H11NO
N -1.160 -0.725 2.299
C 0.305 -0.502 0.126
H 2.272 0.218 -0.357
C 1.638 0.139 0.526
O -2.325 1.478 0.240
H -0.382 -2.385 -0.714
C -0.446 0.375 -0.894
H 1.497 1.134 0.943
H 2.150 -0.471 1.268
H -2.220 0.993 1.063
H 0.272 0.615 -1.682
H 1.142 -1.784 -1.380
H -1.251 -0.203 -1.349
C 0.556 -1.890 -0.468
H -1.220 2.350 -1.181
C -1.055 1.665 -0.352
H -0.368 2.159 0.343
H 1.109 -2.517 0.229
C -0.513 -0.649 1.342

Structure: CC(C)(C#N)CCO

15
C5H8FN
H 0.353 -1.761 1.219
C -1.637 -0.361 0.050
H -0.147 -0.170 -2.143
N -2.764 -0.623 0.057
H 0.075 -0.288 2.154
C -0.027 1.484 0.038
C 0.487 -0.681 1.227
F 1.696 -0.349 -1.366
C 0.343 -0.621 -1.280
H -0.431 1.901 0.958
H -0.539 1.944 -0.804
C -0.203 -0.036 0.023
H 1.032 1.722 -0.020
H 0.213 -1.702 -1.304
H 1.551 -0.458 1.191

Structure: CC(C)(C#N)CF

17
C5H10N2
H -2.415 0.049 -0.788
H -1.417 -0.455 1.326
H 1.446 -1.133 -0.956
H 1.545 -0.673 1.529
C -0.378 1.588 -0.105
H 1.939 1.020 1.205
N -0.881 2.614 -0.290
H -0.486 -1.715 0.533
C 1.020 -0.143 -1.114
H 0.395 -0.168 -2.006
H 1.832 0.560 -1.293
N -1.968 -0.844 -0.627
C -0.939 -0.733 0.386
H -1.591 -1.162 -1.508
C 1.121 0.316 1.352
C 0.216 0.262 0.121
H 0.561 0.617 2.236

Structure: CC(C)(C#N)CN

25
C11H13N
H -3.177 -0.785 1.390
C 3.198 -0.499 -1.277
H 2.536 0.644 -2.970
H 1.160 -1.802 1.096
C -0.966 -0.698 -0.203
H -1.222 -1.691 0.171
H 0.151 0.511 -2.359
C -2.904 0.225 1.090
C 2.239 0.111 -2.078
H 3.543 -1.669 0.489
H -3.428 0.468 0.166
N -0.192 -0.205 3.132
H -1.383 2.483 1.169
H -1.582 -0.514 -1.086
C -1.036 1.764 0.428
C -1.395 0.341 0.859
H -3.230 0.915 1.866
C 2.803 -1.188 -0.136
H 0.037 1.882 0.303
H 4.244 -0.440 -1.542
C 1.458 -1.266 0.205
H -1.524 1.984 -0.523
C 0.894 0.035 -1.732
C 0.488 -0.649 -0.586
C -0.712 0.042 2.129

Structure: CC(C)(C#N)Cc1ccccc1